**Calculated conformers of CC(=O)C[C@H](Br)c1ccc(Cl)cc1 (gas phase, atoms numbered as in the SMILES, hydrogens last, machine-learned potential, ±0.4 kJ/mol)**

conformer,shape,energy above the lowest (kJ/mol)
1,C1-C2-C4-C5 -160°; C2-C4-C5-Br6 -168°; C4-C5-C7-C8 -112°,0.00
2,C1-C2-C4-C5 147°; C2-C4-C5-Br6 -70°; C4-C5-C7-C8 -123°,1.95
3,C1-C2-C4-C5 49°; C2-C4-C5-Br6 178°; C4-C5-C7-C8 -146°,6.70